**Proton affinities (calculated, gas phase, 298.15 K, ±0.6 kcal/mol)**

**N#CCC(C#N)COc1ccccc1**

| ion formed | atom | proton affinity (kcal/mol) |
| --- | --- | --- |
| N#CCC(C#[NH+])COc1ccccc1 | N | 186.8 |
| N#CCC(C#N)C[OH+]c1ccccc1 | O | 186.1 |
| N#CC(CC#[NH+])COc1ccccc1 | N | 185.9 |

**N#CCC(C#N)c1ccc(C(F)(F)F)cc1**

| ion formed | atom | proton affinity (kcal/mol) |
| --- | --- | --- |
| N#CC(CC#[NH+])c1ccc(C(F)(F)F)cc1 | N | 183.0 |
| N#CCC(C#[NH+])c1ccc(C(F)(F)F)cc1 | N | 182.7 |